Calculated bonds broken and formed (gas phase, 298.15 K, bond dissociation enthalpies in kJ/mol, machine-learned potential, ±2 kJ/mol):

CSC(C#N)CCl + [H][H] (hydrogen) -> CSCCCl + C#N (hydrogen cyanide); broken C-C in CSC(C#N)CCl 450.3, H-H in [H][H] (hydrogen) 435.4; formed C-H in CSCCCl 382.5, C-H in C#N (hydrogen cyanide) 528.3; ΔH 885.7 - 910.8 = -25.1 kJ/mol

N#CCC(=O)CC1CC1 + OO (hydrogen peroxide) -> N#CCC(=O)CO + OC1CC1 (hydroxycyclopropane); broken C-C in N#CCC(=O)CC1CC1 387.0, O-O in OO (hydrogen peroxide) 209.5; formed C-O in N#CCC(=O)CO 369.2, C-O in OC1CC1 (hydroxycyclopropane) 429.6; ΔH 596.5 - 798.8 = -202.3 kJ/mol